## Isomers, calculated (gas phase, 298.15 K)

### C12H14O2 (±1 kJ/mol)

isomer: enthalpy above the lowest of these (kJ/mol)
COCC(=O)/C=C/Cc1ccccc1: 0
COCC(=O)/C=C\Cc1ccccc1: 8

### C6H5NOS2 (±1.9 kJ/mol)

N#Cc1sccc1OCS: 0
C[S@](=O)c1ccc(C#N)s1: 32

### C12H12F2N2O3S (±1.3 kJ/mol)

O=C(Nc1ccccc1)[C@H]1OCS[C@@H]1C(=O)NC(F)F: 0
O=C(NC(F)F)[C@@H]1SCO[C@@H]1C(=O)Nc1ccccc1: 5

### C7H15NO2S (±0.9 kJ/mol)

CS(=O)(=O)[C@H]1CC[C@@H](CN)C1: 0
CS(=O)(=O)[C@H]1CC[C@H](CN)C1: 0

### C13H24N4 (±1.1 kJ/mol)

CC[C@H](c1n[nH]c(N(C)C)n1)[C@@H]1CC[C@H](C)C1: 0
CC[C@H](c1n[nH]c(N(C)C)n1)[C@H]1CC[C@@H](C)C1: 0
CC[C@H](c1n[nH]c(N(C)C)n1)[C@@H]1CC[C@@H](C)C1: 1
CC[C@H](c1n[nH]c(N(C)C)n1)[C@H]1CC[C@H](C)C1: 1

### C9H10BNO2 (±2 kJ/mol)

N#Cc1ccc(CCB(O)O)cc1: 0
OB(O)/N=C/C=C/c1ccccc1: 11
OB(O)/C=C/C=N/c1ccccc1: 76
OB(O)/C=C/C=C/c1ccncc1: 82
C=C(/C=C/B(O)O)c1ccncc1: 92
OB(O)[C@H]1C=C(c2ccncc2)C1: 133
Nc1ccc([C@H]2C=C2B(O)O)cc1: 190
C=CCBc1ccc([N+](=O)[O-])cc1: 644